Computed enthalpies of homolysis (isolated molecules, 298.15 K, ±0.5 kcal/mol)

CC(=O)c1nc([N+](=O)[O-])cs1

bond,radicals formed,enthalpy of homolysis (kcal/mol)
C-C,[CH3] + O=[C]c1nc([N+](=O)[O-])cs1,90.5
C-C,C[C]=O + O=[N+]([O-])c1cs[c]n1,99.4
C-H,[CH2]C(=O)c1nc([N+](=O)[O-])cs1 + [H],95.7
C-H,CC(=O)c1nc([N+](=O)[O-])[c]s1 + [H],120.7
C-N,CC(=O)c1n[c]cs1 + O=[N+][O-],70.6

CC(=O)c1nccs1

bond,radicals formed,enthalpy of homolysis (kcal/mol)
C-C,[CH3] + O=[C]c1nccs1,88.8
C-C,C[C]=O + [c]1nccs1,98.4
C-H,[CH2]C(=O)c1nccs1 + [H],95.8
C-H,CC(=O)c1n[c]cs1 + [H],114.7
C-H,CC(=O)c1nc[c]s1 + [H],118.5

CC(C)(C)c1csc(Br)n1

bond,radicals formed,enthalpy of homolysis (kcal/mol)
C-C,[CH3] + C[C](C)c1csc(Br)n1,76.5
C-C,C[C](C)C + Brc1n[c]cs1,104.8
C-Br,CC(C)(C)c1cs[c]n1 + [Br],78.3
C-H,[CH2]C(C)(C)c1csc(Br)n1 + [H],102.7
C-H,CC(C)(C)c1[c]sc(Br)n1 + [H],117.8

CC(C)(C)c1csc(C#N)n1

bond,radicals formed,enthalpy of homolysis (kcal/mol)
C-C,[CH3] + C[C](C)c1csc(C#N)n1,77.2
C-C,C[C](C)C + N#Cc1n[c]cs1,105.5
C-C,CC(C)(C)c1cs[c]n1 + [C]#N,127.9
C-H,[CH2]C(C)(C)c1csc(C#N)n1 + [H],102.8
C-H,CC(C)(C)c1[c]sc(C#N)n1 + [H],118.3

CC(C)(C)c1csc(C(=O)O)n1

bond,radicals formed,enthalpy of homolysis (kcal/mol)
C-C,[CH3] + C[C](C)c1csc(C(=O)O)n1,77.3
C-C,C[C](C)C + O=C(O)c1n[c]cs1,105.3
C-C,CC(C)(C)c1cs[c]n1 + O=[C]O,104.1
C-O,CC(C)(C)c1csc([C]=O)n1 + [OH],110.3
C-H,[CH2]C(C)(C)c1csc(C(=O)O)n1 + [H],102.9
C-H,CC(C)(C)c1[c]sc(C(=O)O)n1 + [H],118.2
O-H,CC(C)(C)c1csc(C([O])=O)n1 + [H],112.3

CC(C)(C)c1csc(C(C)(C)C)n1

bond,radicals formed,enthalpy of homolysis (kcal/mol)
C-C,[CH3] + C[C](C)c1csc(C(C)(C)C)n1,76.3
C-C,C[C](C)C + CC(C)(C)c1n[c]cs1,103.4
C-C,CC(C)(C)c1cs[c]n1 + C[C](C)C,100.9
C-C,C[C](C)c1nc(C(C)(C)C)cs1 + [CH3],73.3
C-H,[CH2]C(C)(C)c1csc(C(C)(C)C)n1 + [H],102.7
C-H,CC(C)(C)c1[c]sc(C(C)(C)C)n1 + [H],117.7
C-H,[CH2]C(C)(C)c1nc(C(C)(C)C)cs1 + [H],101.9

CC(C)(C)c1csc(C2CC2)n1

bond,radicals formed,enthalpy of homolysis (kcal/mol)
C-C,[CH3] + C[C](C)c1csc(C2CC2)n1,76.6
C-C,C[C](C)C + [c]1csc(C2CC2)n1,103.8
C-C,CC(C)(C)c1cs[c]n1 + [CH]1CC1,114.3
C-H,[CH2]C(C)(C)c1csc(C2CC2)n1 + [H],102.8
C-H,CC(C)(C)c1[c]sc(C2CC2)n1 + [H],118.0
C-H,CC(C)(C)c1csc([C]2CC2)n1 + [H],98.7
C-H,CC(C)(C)c1csc(C2[CH]C2)n1 + [H],110.2

CC(C)(C)c1csc(C=O)n1

bond,radicals formed,enthalpy of homolysis (kcal/mol)
C-C,[CH3] + C[C](C)c1csc(C=O)n1,77.3
C-C,C[C](C)C + O=Cc1n[c]cs1,104.6
C-C,CC(C)(C)c1cs[c]n1 + [CH]=O,97.2
C-H,[CH2]C(C)(C)c1csc(C=O)n1 + [H],102.8
C-H,CC(C)(C)c1[c]sc(C=O)n1 + [H],117.7
C-H,CC(C)(C)c1csc([C]=O)n1 + [H],92.6